# Computed geometry (isolated molecules, Å, at the energy minimum)

## CO/C(CN(C)C)=N/CC(C)=O, C8H16N2O2

Rotational constants (GHz): 1.183, 0.757, 0.571

28
CO/C(CN(C)C)=N/CC(C)=O C8H16N2O2
C -1.104 1.373 -0.009
H 1.837 -2.327 -1.471
H 0.049 -0.217 4.706
H 1.849 -0.162 0.379
C 1.333 -1.390 -1.754
C 0.071 1.811 -0.863
H -0.352 -2.954 -0.375
H -1.212 -2.076 -1.657
O 0.345 -0.464 2.737
C -0.727 -1.968 -0.688
C -0.328 0.223 3.789
H 0.561 2.566 -2.802
H -1.731 2.263 0.113
H -1.404 0.087 3.709
C 0.066 -0.036 1.486
H -0.108 1.287 3.749
C 0.956 -0.772 0.512
O 1.178 2.002 -0.412
N -0.807 0.863 1.306
C -0.255 2.041 -2.316
H -1.182 2.606 -2.420
H -1.471 -1.641 0.038
H -1.696 0.664 -0.593
H 2.084 -0.608 -1.852
N 0.336 -0.983 -0.781
H 0.857 -1.541 -2.722
H 1.258 -1.718 0.983
H -0.404 1.071 -2.791

## CO/C(CN(C)C)=N/CC(C)C, C9H20N2O

Rotational constants (GHz): 0.926, 0.730, 0.479

32
CO/C(CN(C)C)=N/CC(C)C C9H20N2O
H -2.775 1.707 0.778
H 1.875 -1.291 -1.292
H 1.115 0.305 -1.213
H 1.258 -2.365 1.445
H -2.383 0.846 -1.515
H 3.565 0.595 1.480
H 2.859 1.390 0.070
C -1.715 1.487 0.976
N -0.894 1.628 -0.215
H -0.623 3.677 0.060
C 1.837 -0.428 0.667
H 2.895 -2.306 0.791
C -1.325 0.703 -1.252
H -1.720 -3.308 -1.039
H 1.108 0.128 1.263
C 3.090 0.422 0.515
H -3.311 -3.048 -0.262
C -1.137 -0.735 -0.830
H -1.642 0.471 1.360
H -1.793 -2.812 0.654
H -1.355 2.171 1.743
H 2.551 -1.575 2.360
C -2.279 -2.719 -0.315
H -0.304 3.094 -1.578
H -0.730 0.893 -2.147
H 3.817 -0.082 -0.127
N -0.063 -1.357 -0.588
C -0.959 2.989 -0.715
C 1.204 -0.657 -0.704
O -2.336 -1.354 -0.717
H -1.979 3.277 -1.014
C 2.149 -1.746 1.361